Reaction enthalpies from bond strengths, calculated (isolated molecules, 298.15 K, bond dissociation enthalpies in kcal/mol, ±0.5 kcal/mol)

CSC(=O)C[Si](C)(C)C + O -> C[Si](C)(C)CC(=O)SCO + [H][H]; broken C-H in CSC(=O)C[Si](C)(C)C 95.3, O-H in O 118.6; formed C-O in C[Si](C)(C)CC(=O)SCO 90.4, H-H in [H][H] 104.1; ΔH 213.9 - 194.5 = 19.4 kcal/mol

CC(C)(C)CC(C)(C)C#N + Br -> CC(C)(C)CBr + CC(C)C#N; broken C-C in CC(C)(C)CC(C)(C)C#N 75.4, Br-H in Br 87.2; formed C-Br in CC(C)(C)CBr 72.3, C-H in CC(C)C#N 89.7; ΔH 162.6 - 162.0 = 0.6 kcal/mol

C#Cc1cc(OC(C)=O)on1 + [H][H] -> CC(=O)O + C#Cc1ccon1; broken O-C in C#Cc1cc(OC(C)=O)on1 105.4, H-H in [H][H] 104.1; formed O-H in CC(=O)O 109.3, C-H in C#Cc1ccon1 118.9; ΔH 209.5 - 228.2 = -18.7 kcal/mol